# Reaction enthalpies from bond strengths, calculated (isolated molecules, 298.15 K, bond dissociation enthalpies in kJ/mol, ±2 kJ/mol)

COC(CCCl)=NC[Si](C)(C)C + ammonia, N -> NCl + CCC(=NC[Si](C)(C)C)OC; broken Cl-C in COC(CCCl)=NC[Si](C)(C)C 356, N-H in ammonia, N 449; formed Cl-N in NCl 256, C-H in CCC(=NC[Si](C)(C)C)OC 426; ΔH 805 - 682 = 123 kJ/mol